## Calculated conformers (gas phase, atoms numbered as in the SMILES, hydrogens last, from a machine-learned potential, ±0.1 kcal/mol)

### CC(=O)OC[SiH2]C(=O)O

conformer,shape,ΔE (kcal/mol)
1,C1-C2-O4-C5 -178°; C2-O4-C5-Si6 1°; O4-C5-Si6-C7 179°; C5-Si6-C7-O8 5°; Si6-C7-O9-H17 -179°,0.00
2,C1-C2-O4-C5 179°; C2-O4-C5-Si6 61°; O4-C5-Si6-C7 -112°; C5-Si6-C7-O8 -132°; Si6-C7-O9-H17 3°; hydrogen bond O9-H···O3 1.81 Å,2.40
3,C1-C2-O4-C5 -175°; C2-O4-C5-Si6 84°; O4-C5-Si6-C7 -42°; C5-Si6-C7-O8 67°; Si6-C7-O9-H17 177°,3.13
4,C1-C2-O4-C5 -180°; C2-O4-C5-Si6 180°; O4-C5-Si6-C7 -180°; C5-Si6-C7-O8 0°; Si6-C7-O9-H17 -180°,3.80
5,C1-C2-O4-C5 178°; C2-O4-C5-Si6 82°; O4-C5-Si6-C7 180°; C5-Si6-C7-O8 -14°; Si6-C7-O9-H17 179°,3.87

### CC(C)[C@@H]1CS1

conformer,shape,ΔE (kcal/mol)
1,C1-C2-C4-C5 -84°,0.00
2,C1-C2-C4-C5 152°,1.03
3,C1-C2-C4-C5 33°,1.46

### N[C@@]12CCC[C@@H]1NC[C@@]2(Cl)S(=O)(=O)Nc1ncno1

conformer,shape,ΔE (kcal/mol)
1,H20-N1-C2-C3 -143°; C8-C9-S11-O12 72°; C9-S11-N14-C15 88°; S11-N14-C15-N16 42°; hydrogen bond N14-H···N1 2.01 Å,0.00
2,H20-N1-C2-C3 -27°; C8-C9-S11-O12 -62°; C9-S11-N14-C15 85°; S11-N14-C15-N16 43°; hydrogen bond N14-H···N1 2.02 Å,0.03
3,H20-N1-C2-C3 63°; C8-C9-S11-O12 79°; C9-S11-N14-C15 -73°; S11-N14-C15-N16 -6°; hydrogen bond N1-H···N16 2.13 Å,0.57
4,H20-N1-C2-C3 40°; C8-C9-S11-O12 -67°; C9-S11-N14-C15 -87°; S11-N14-C15-N16 138°; hydrogen bond N14-H···N1 2.01 Å,0.85
5,H20-N1-C2-C3 -56°; C8-C9-S11-O12 -180°; C9-S11-N14-C15 -80°; S11-N14-C15-N16 142°; hydrogen bond N14-H···N1 1.98 Å,1.08

### N[C@@]12CCC[C@@H]1NC[C@]2(Cl)S(=O)(=O)Nc1ncno1

conformer,shape,ΔE (kcal/mol)
1,H20-N1-C2-C3 -174°; C8-C9-S11-O12 -32°; C9-S11-N14-C15 -69°; S11-N14-C15-N16 2°,0.00
2,H20-N1-C2-C3 66°; C8-C9-S11-O12 -169°; C9-S11-N14-C15 98°; S11-N14-C15-N16 163°,1.64
3,H20-N1-C2-C3 59°; C8-C9-S11-O12 -77°; C9-S11-N14-C15 93°; S11-N14-C15-N16 -31°; hydrogen bond N1-H···N16 2.26 Å,1.85
4,H20-N1-C2-C3 -174°; C8-C9-S11-O12 -33°; C9-S11-N14-C15 -63°; S11-N14-C15-N16 166°,2.23
5,H20-N1-C2-C3 66°; C8-C9-S11-O12 -60°; C9-S11-N14-C15 -105°; S11-N14-C15-N16 -149°,6.08